Enthalpies of homolysis (calculated, gas phase, 298.15 K, from a machine-learned potential, ±0.02 eV)

C=CCC#CCCN:

bond: radicals formed; enthalpy of homolysis (eV)
- C-C: [CH2]C#CCC=C + [CH2]N; 3.126
- C-H: C=C[CH]C#CCCN + [H]; 3.404
- C-N: [CH2]CC#CCC=C + [NH2]; 3.792
- C-C: [CH]=C + [CH2]C#CCCN; 3.863
- C-H: C=CCC#C[CH]CN + [H]; 3.898
- C-H: C=CCC#CC[CH]N + [H]; 4.043
- N-H: C=CCC#CCC[NH] + [H]; 4.356
- C-H: C=[C]CC#CCCN + [H]; 4.728
- C-C: [CH2]C=C + [C]#CCCN; 4.749
- C-H: [CH]=CCC#CCCN + [H]; 4.855
- C-C: [C]#CCC=C + [CH2]CN; 5.458

C=CCC#CCF:

- C-H: C=C[CH]C#CCF + [H]; 3.412
- C-H: C=CCC#C[CH]F + [H]; 3.849
- C-C: [CH]=C + [CH2]C#CCF; 3.861
- C-F: [CH2]C#CCC=C + [F]; 4.239
- C-H: C=[C]CC#CCF + [H]; 4.730
- C-C: [CH2]C=C + [C]#CCF; 4.798
- C-H: [CH]=CCC#CCF + [H]; 4.847
- C-C: [C]#CCC=C + [CH2]F; 5.333

C=CCC#CCN:

- C-N: [CH2]C#CCC=C + [NH2]; 3.189
- C-H: C=C[CH]C#CCN + [H]; 3.402
- C-H: C=CCC#C[CH]N + [H]; 3.550
- C-C: [CH]=C + [CH2]C#CCN; 3.853
- N-H: C=CCC#CC[NH] + [H]; 4.384
- C-H: C=[C]CC#CCN + [H]; 4.730
- C-C: [CH2]C=C + [C]#CCN; 4.734
- C-H: [CH]=CCC#CCN + [H]; 4.858
- C-C: [C]#CCC=C + [CH2]N; 5.052

C=CCC#CCO:

- C-H: C=C[CH]C#CCO + [H]; 3.412
- C-O: [CH2]C#CCC=C + [OH]; 3.501
- C-H: C=CCC#C[CH]O + [H]; 3.626
- C-C: [CH]=C + [CH2]C#CCO; 3.866
- O-H: C=CCC#CC[O] + [H]; 4.599
- C-H: C=[C]CC#CCO + [H]; 4.735
- C-C: [CH2]C=C + [C]#CCO; 4.773
- C-H: [CH]=CCC#CCO + [H]; 4.859
- C-C: [C]#CCC=C + [CH2]O; 5.179

C=CCC#CCS(C)=O:

- C-S: [CH2]C#CCC=C + C[S]=O; 1.863
- C-S: C=CCC#CC[S]=O + [CH3]; 2.407
- C-H: C=C[CH]C#CCS(C)=O + [H]; 3.410
- C-C: [CH]=C + [CH2]C#CCS(C)=O; 3.862
- C-H: C=CCC#C[CH]S(C)=O + [H]; 3.898
- C-H: [CH2]S(=O)CC#CCC=C + [H]; 4.403
- C-H: C=[C]CC#CCS(C)=O + [H]; 4.724
- C-C: [CH2]C=C + [C]#CCS(C)=O; 4.817
- C-H: [CH]=CCC#CCS(C)=O + [H]; 4.823
- C-C: [C]#CCC=C + [CH2]S(C)=O; 5.407

C=CCCC#CCF:

- C-C: [CH2]C=C + [CH2]C#CCF; 2.773
- C-H: C=C[CH]CC#CCF + [H]; 3.766
- C-H: C=CCCC#C[CH]F + [H]; 3.852
- C-H: C=CC[CH]C#CCF + [H]; 3.864
- C-F: [CH2]C#CCCC=C + [F]; 4.249
- C-C: [CH]=C + [CH2]CC#CCF; 4.387
- C-H: C=[C]CCC#CCF + [H]; 4.683
- C-H: [CH]=CCCC#CCF + [H]; 4.814
- C-C: [C]#CCCC=C + [CH2]F; 5.336
- C-C: [CH2]CC=C + [C]#CCF; 5.460